Distorted molecules: computed positions (Å) and forces (eV/Å, ±0.009); atoms in the order of the SMILES, hydrogens last

Cc1ccc(CC(=O)C=[N+]=[N-])cc1

Energy above the relaxed shape: 0.778 eV

| atom | x (Å) | y (Å) | z (Å) | Fx (eV/Å) | Fy (eV/Å) | Fz (eV/Å) |
| --- | --- | --- | --- | --- | --- | --- |
| C1 | 2.477 | 0.166 | 2.743 | 1.131 | 0.526 | -1.053 |
| C2 | 1.321 | 0.148 | 1.818 | -0.197 | -0.482 | 0.304 |
| C3 | 0.600 | -1.009 | 1.614 | -2.930 | -1.270 | -1.721 |
| C4 | -0.605 | -1.044 | 0.743 | 5.020 | 1.662 | 3.019 |
| C5 | -0.916 | 0.134 | 0.137 | -3.856 | -1.450 | -2.551 |
| C6 | -2.115 | 0.133 | -0.835 | 0.292 | -1.241 | 0.843 |
| C7 | -1.787 | -0.012 | -2.288 | -1.324 | 1.026 | -2.604 |
| O8 | -2.605 | 0.351 | -3.177 | 1.346 | -0.761 | 1.733 |
| C9 | -0.500 | -0.538 | -2.643 | 0.644 | -0.432 | -0.190 |
| N10 | -0.199 | -0.702 | -3.928 | -0.837 | 0.463 | 1.384 |
| N11 | -0.082 | -0.767 | -5.039 | 0.237 | -0.149 | -0.764 |
| C12 | -0.254 | 1.276 | 0.289 | 4.091 | 2.263 | 2.701 |
| C13 | 0.899 | 1.282 | 1.189 | -1.887 | 1.785 | -2.216 |
| H14 | 2.631 | -0.816 | 3.122 | 0.237 | -0.625 | 0.619 |
| H15 | 3.397 | 0.464 | 2.194 | -0.483 | -0.206 | 0.329 |
| H16 | 2.347 | 0.892 | 3.522 | -0.117 | 0.172 | 0.550 |
| H17 | 0.864 | -1.947 | 2.090 | 0.184 | 0.160 | 0.108 |
| H18 | -1.107 | -1.930 | 0.622 | -1.229 | -1.785 | -0.364 |
| H19 | -2.816 | -0.691 | -0.596 | 0.434 | 0.192 | -0.048 |
| H20 | -2.706 | 1.006 | -0.734 | -0.433 | 1.022 | 0.031 |
| H21 | 0.265 | -0.821 | -1.946 | 0.108 | -0.054 | 0.026 |
| H22 | -0.501 | 2.232 | -0.155 | -0.289 | -0.307 | -0.220 |
| H23 | 1.422 | 2.240 | 1.309 | -0.143 | -0.512 | 0.083 |

O=C(O)[C@@H](Cc1ccc(Cl)cc1)[C@H]1CO1

Energy above the relaxed shape: 5.908 eV

| atom | x (Å) | y (Å) | z (Å) | Fx (eV/Å) | Fy (eV/Å) | Fz (eV/Å) |
| --- | --- | --- | --- | --- | --- | --- |
| O1 | -1.170 | 2.168 | 0.717 | -1.239 | 0.358 | 1.852 |
| C2 | -0.485 | 1.835 | -0.184 | 1.593 | 1.735 | -0.036 |
| O3 | 0.470 | 2.649 | -0.674 | 0.525 | -0.120 | 0.040 |
| C4 | -0.655 | 0.641 | -0.960 | -0.803 | -3.502 | 2.127 |
| C5 | -1.033 | -0.607 | -0.053 | -1.318 | 1.238 | 2.071 |
| C6 | 0.093 | -1.021 | 0.859 | 4.752 | -2.703 | -3.262 |
| C7 | 0.448 | -0.657 | 2.076 | -12.879 | 7.275 | 0.023 |
| C8 | 1.320 | -0.835 | 2.933 | 10.560 | -6.290 | 0.600 |
| C9 | 2.429 | -1.728 | 2.394 | -0.386 | 2.177 | 0.412 |
| Cl10 | 3.872 | -1.958 | 3.447 | -1.248 | -0.075 | -1.017 |
| C11 | 2.428 | -2.085 | 0.974 | 3.124 | -0.087 | 7.440 |
| C12 | 1.351 | -1.740 | 0.399 | -9.266 | -0.455 | -8.791 |
| C13 | -1.807 | 0.910 | -1.733 | -4.725 | 0.005 | -4.793 |
| C14 | -1.690 | 1.327 | -3.159 | 1.408 | 0.039 | 0.547 |
| O15 | -1.930 | -0.015 | -3.086 | 0.043 | -0.893 | 2.732 |
| H16 | 0.537 | 3.365 | -0.029 | -0.043 | 0.181 | -0.176 |
| H17 | 0.155 | 0.385 | -1.566 | 1.353 | -0.146 | -0.922 |
| H18 | -2.023 | -0.327 | 0.591 | 2.528 | -0.452 | -1.306 |
| H19 | -1.367 | -1.408 | -0.693 | 0.263 | -0.274 | -0.356 |
| H20 | -0.538 | 0.135 | 2.564 | 2.588 | -1.970 | -1.116 |
| H21 | 1.573 | -0.497 | 3.842 | -0.214 | 1.523 | 3.150 |
| H22 | 3.162 | -2.745 | 0.671 | 1.295 | -0.922 | -1.120 |
| H23 | 1.130 | -2.293 | -0.754 | 0.948 | 1.792 | 2.996 |
| H24 | -2.887 | 1.057 | -1.297 | 2.551 | -0.475 | -0.555 |
| H25 | -2.492 | 1.798 | -3.595 | -1.626 | 1.712 | -0.808 |
| H26 | -0.729 | 1.574 | -3.596 | 0.217 | 0.328 | 0.266 |

NC[C@H]1C=C[C@H](B(O)O)C=C1

Energy above the relaxed shape: 0.214 eV

| atom | x (Å) | y (Å) | z (Å) | Fx (eV/Å) | Fy (eV/Å) | Fz (eV/Å) |
| --- | --- | --- | --- | --- | --- | --- |
| N1 | 0.233 | 0.519 | 3.471 | -0.002 | 0.031 | -0.026 |
| C2 | -0.411 | 1.096 | 2.292 | 0.012 | -0.022 | 0.010 |
| C3 | 0.311 | 0.681 | 1.004 | -0.004 | -0.016 | 0.023 |
| C4 | 0.285 | -0.809 | 0.825 | -0.044 | -0.020 | -0.033 |
| C5 | -0.172 | -1.423 | -0.271 | 0.006 | -0.007 | 0.062 |
| C6 | -0.622 | -0.705 | -1.505 | -0.050 | 0.035 | -0.064 |
| B7 | 0.413 | -0.894 | -2.697 | 0.813 | -0.209 | 0.657 |
| O8 | -0.023 | -0.726 | -3.975 | 0.360 | -0.090 | 0.213 |
| O9 | 1.744 | -1.183 | -2.408 | -1.937 | 0.707 | -5.753 |
| C10 | -0.747 | 0.775 | -1.269 | -0.003 | 0.006 | 0.016 |
| C11 | -0.304 | 1.387 | -0.169 | -0.001 | -0.004 | -0.029 |
| H12 | -0.015 | -0.456 | 3.567 | -0.007 | -0.020 | 0.004 |
| H13 | -0.099 | 0.978 | 4.308 | 0.000 | 0.001 | 0.000 |
| H14 | -0.355 | 2.181 | 2.379 | 0.000 | 0.014 | 0.005 |
| H15 | -1.470 | 0.830 | 2.195 | -0.007 | -0.002 | 0.002 |
| H16 | 1.350 | 1.004 | 1.128 | 0.015 | 0.012 | -0.001 |
| H17 | 0.645 | -1.409 | 1.652 | 0.003 | -0.001 | 0.002 |
| H18 | -0.180 | -2.507 | -0.299 | 0.000 | 0.006 | -0.004 |
| H19 | -1.586 | -1.095 | -1.844 | -0.036 | -0.005 | 0.010 |
| H20 | 0.693 | -0.809 | -4.609 | 0.019 | 0.003 | -0.057 |
| H21 | 1.924 | -1.265 | -1.546 | 0.861 | -0.432 | 4.960 |
| H22 | -1.191 | 1.360 | -2.065 | -0.002 | 0.005 | -0.002 |
| H23 | -0.409 | 2.463 | -0.087 | 0.000 | 0.010 | 0.002 |

O=P(O)(O)O[P@@](=O)(O)OCc1ccc(F)cc1

Energy above the relaxed shape: 7.020 eV

| atom | x (Å) | y (Å) | z (Å) | Fx (eV/Å) | Fy (eV/Å) | Fz (eV/Å) |
| --- | --- | --- | --- | --- | --- | --- |
| O1 | -3.605 | 3.173 | 0.575 | -0.309 | 1.086 | -1.741 |
| P2 | -3.590 | 1.926 | 1.301 | 2.227 | -2.238 | -6.118 |
| O3 | -4.665 | 0.813 | 1.112 | 2.462 | -3.801 | -4.564 |
| O4 | -3.732 | 2.071 | 2.702 | -1.179 | 4.276 | 9.907 |
| O5 | -2.076 | 1.263 | 1.141 | -1.607 | 0.144 | -2.238 |
| P6 | -1.678 | 1.040 | -0.485 | 3.137 | -3.243 | 4.983 |
| O7 | -2.527 | 0.099 | -1.124 | -2.333 | -1.538 | -1.067 |
| O8 | -1.454 | 2.379 | -1.075 | 0.787 | 2.451 | -1.133 |
| O9 | -0.203 | 0.441 | -0.220 | -3.462 | 10.970 | -3.023 |
| C10 | 0.144 | -0.693 | 0.073 | -0.547 | -13.015 | 1.264 |
| C11 | 1.508 | -1.087 | -0.330 | 0.544 | 1.768 | 2.023 |
| C12 | 2.440 | -0.936 | 0.674 | 5.238 | -1.299 | -5.352 |
| C13 | 3.919 | -1.075 | 0.396 | -7.894 | -3.464 | -9.282 |
| C14 | 4.174 | -1.751 | -0.932 | -0.690 | 3.577 | 3.968 |
| F15 | 5.518 | -1.970 | -1.237 | -2.511 | -0.173 | -0.353 |
| C16 | 3.022 | -1.802 | -1.812 | 13.924 | -4.817 | -6.024 |
| C17 | 1.859 | -1.448 | -1.646 | -7.520 | 1.566 | 3.868 |
| H18 | -4.189 | 0.083 | 0.348 | -2.230 | 2.911 | 2.764 |
| H19 | -3.895 | 3.049 | 2.943 | 0.591 | -2.374 | -0.177 |
| H20 | -2.227 | 2.910 | -0.842 | -0.436 | 0.975 | 0.113 |
| H21 | -0.141 | -1.059 | 1.119 | 0.821 | 0.852 | -0.787 |
| H22 | -0.400 | -1.573 | -0.549 | -0.067 | 1.784 | 0.927 |
| H23 | 2.318 | -0.566 | 1.574 | -1.653 | 1.596 | 4.236 |
| H24 | 4.528 | -1.083 | 1.106 | 5.440 | 0.368 | 5.757 |
| H25 | 3.366 | -2.282 | -2.949 | -1.036 | 1.291 | 3.255 |
| H26 | 1.177 | -1.849 | -2.317 | -1.696 | 0.345 | -1.204 |

COP(=O)(OC)[C@@H]1C[C@@H](OC(C)=O)CO1

Energy above the relaxed shape: 0.466 eV

| atom | x (Å) | y (Å) | z (Å) | Fx (eV/Å) | Fy (eV/Å) | Fz (eV/Å) |
| --- | --- | --- | --- | --- | --- | --- |
| C1 | -1.101 | 1.440 | 4.041 | -0.620 | 2.915 | -1.493 |
| O2 | -0.965 | 1.401 | 2.588 | 0.720 | -0.887 | 0.024 |
| P3 | 0.236 | 0.502 | 2.004 | -1.064 | -0.021 | 0.507 |
| O4 | 0.357 | -0.865 | 2.545 | 0.062 | 0.664 | -0.231 |
| O5 | 1.479 | 1.438 | 2.228 | 0.155 | 0.277 | 0.159 |
| C6 | 2.811 | 0.902 | 2.197 | -1.030 | -1.006 | 0.513 |
| C7 | -0.123 | 0.556 | 0.235 | -0.788 | 0.725 | 0.173 |
| C8 | -1.336 | -0.380 | -0.147 | 1.859 | 0.878 | -0.166 |
| C9 | -0.731 | -1.207 | -1.244 | -0.182 | -0.684 | -0.377 |
| O10 | -0.943 | -0.491 | -2.515 | 0.202 | -0.183 | 2.008 |
| C11 | -0.646 | -1.191 | -3.581 | 0.657 | -0.938 | -2.429 |
| C12 | -0.852 | -0.355 | -4.839 | -0.672 | -0.114 | 0.950 |
| O13 | -0.240 | -2.340 | -3.620 | -0.383 | 0.843 | 0.634 |
| C14 | 0.740 | -1.255 | -0.825 | -0.183 | 0.475 | -3.711 |
| O15 | 1.030 | 0.041 | -0.412 | 0.319 | 0.616 | 0.338 |
| H16 | -2.051 | 2.000 | 4.190 | 0.664 | -0.632 | 0.111 |
| H17 | -0.288 | 2.077 | 4.405 | -0.096 | -0.465 | 0.293 |
| H18 | -1.137 | 0.480 | 4.440 | 0.081 | -1.527 | 0.725 |
| H19 | 2.804 | -0.067 | 2.704 | 0.167 | 0.187 | -0.093 |
| H20 | 3.104 | 0.788 | 1.190 | 0.371 | -0.186 | -1.089 |
| H21 | 3.448 | 1.585 | 2.687 | 0.549 | 0.753 | 0.605 |
| H22 | -0.263 | 1.619 | -0.095 | 0.036 | -0.936 | 0.256 |
| H23 | -1.608 | -1.000 | 0.675 | -0.270 | -0.417 | 0.595 |
| H24 | -2.134 | 0.215 | -0.485 | -1.168 | 0.529 | -0.320 |
| H25 | -1.163 | -2.212 | -1.343 | 0.148 | 0.389 | -0.017 |
| H26 | -0.192 | 0.505 | -4.784 | -0.068 | 0.081 | -0.162 |
| H27 | -1.900 | -0.022 | -4.835 | 0.397 | 0.130 | -0.084 |
| H28 | -0.679 | -0.953 | -5.713 | 0.230 | -0.180 | -0.243 |
| H29 | 0.857 | -1.984 | -0.098 | 0.328 | -1.322 | 1.682 |
| H30 | 1.386 | -1.477 | -1.710 | -0.424 | 0.037 | 0.845 |

Cc1ccc([C@@H]2C[C@@H]2/C=C/CC#N)cc1

Energy above the relaxed shape: 0.356 eV

| atom | x (Å) | y (Å) | z (Å) | Fx (eV/Å) | Fy (eV/Å) | Fz (eV/Å) |
| --- | --- | --- | --- | --- | --- | --- |
| C1 | -1.909 | -0.902 | 3.763 | -0.147 | -0.302 | 1.060 |
| C2 | -0.927 | -0.432 | 2.773 | 1.098 | 0.409 | -0.971 |
| C3 | -0.620 | 0.940 | 2.650 | 0.288 | -1.449 | -0.593 |
| C4 | 0.315 | 1.390 | 1.720 | -0.646 | 0.059 | 0.689 |
| C5 | 0.970 | 0.496 | 0.919 | 1.309 | -0.337 | -1.228 |
| C6 | 1.993 | 0.920 | -0.102 | 0.079 | 0.416 | 0.094 |
| C7 | 1.790 | 2.199 | -0.875 | 2.136 | -0.016 | -0.017 |
| C8 | 1.714 | 0.882 | -1.594 | -2.326 | 0.027 | 0.666 |
| C9 | 0.364 | 0.431 | -2.027 | 0.085 | -0.025 | 0.152 |
| C10 | 0.116 | -0.326 | -3.106 | 0.583 | 0.528 | 0.727 |
| C11 | -1.249 | -0.773 | -3.482 | -0.309 | -1.172 | 0.855 |
| C12 | -1.369 | -2.256 | -3.455 | 0.221 | 0.613 | -0.277 |
| N13 | -1.424 | -3.409 | -3.461 | -0.049 | -0.155 | 0.062 |
| C14 | 0.723 | -0.856 | 1.054 | -0.203 | -2.801 | -0.795 |
| C15 | -0.232 | -1.358 | 1.947 | -0.059 | 2.329 | 0.389 |
| H16 | -2.578 | -0.120 | 4.107 | 0.062 | 0.164 | 0.074 |
| H17 | -1.410 | -1.346 | 4.635 | -0.040 | 0.311 | -0.072 |
| H18 | -2.522 | -1.694 | 3.389 | -0.428 | -0.484 | -0.482 |
| H19 | -1.122 | 1.633 | 3.262 | -0.538 | 0.710 | 0.651 |
| H20 | 0.514 | 2.438 | 1.637 | 0.101 | 0.426 | -0.053 |
| H21 | 3.025 | 0.683 | 0.135 | -0.145 | -0.002 | 0.127 |
| H22 | 0.917 | 2.755 | -0.657 | -0.793 | 0.330 | -0.117 |
| H23 | 2.696 | 2.800 | -1.084 | -0.775 | -0.334 | 0.225 |
| H24 | 2.493 | 0.606 | -2.233 | 1.174 | -0.266 | -0.752 |
| H25 | -0.448 | 0.743 | -1.361 | 0.109 | -0.157 | -0.335 |
| H26 | 0.954 | -0.647 | -3.708 | -0.035 | -0.088 | -0.207 |
| H27 | -1.538 | -0.435 | -4.448 | -0.237 | 0.251 | -0.851 |
| H28 | -1.984 | -0.419 | -2.764 | -0.028 | 0.279 | 0.046 |
| H29 | 1.210 | -1.638 | 0.365 | -0.533 | 1.543 | 1.030 |
| H30 | -0.488 | -2.385 | 2.021 | 0.046 | -0.807 | -0.095 |

CC#CCC(=O)OC(=O)C[S@@](C)=O

Energy above the relaxed shape: 0.162 eV

| atom | x (Å) | y (Å) | z (Å) | Fx (eV/Å) | Fy (eV/Å) | Fz (eV/Å) |
| --- | --- | --- | --- | --- | --- | --- |
| C1 | 1.799 | -0.109 | -2.306 | 0.028 | -0.002 | -0.006 |
| C2 | 1.790 | -0.371 | -0.871 | -0.003 | -0.008 | 0.032 |
| C3 | 1.794 | -0.588 | 0.315 | -0.007 | 0.000 | -0.022 |
| C4 | 1.823 | -0.828 | 1.754 | 0.030 | 0.024 | 0.008 |
| C5 | 1.195 | 0.278 | 2.576 | 0.011 | 0.007 | 0.018 |
| O6 | 1.617 | 0.675 | 3.612 | -0.015 | -0.007 | -0.031 |
| O7 | 0.083 | 0.921 | 2.019 | -0.001 | 0.021 | -0.002 |
| C8 | -0.927 | 0.171 | 1.503 | -0.087 | -0.083 | 0.020 |
| O9 | -1.035 | -1.012 | 1.673 | 0.021 | 0.010 | 0.000 |
| C10 | -1.877 | 1.024 | 0.721 | -2.256 | -0.988 | -0.013 |
| S11 | -1.412 | 1.163 | -1.046 | -0.114 | -0.036 | 0.049 |
| C12 | -1.738 | -0.549 | -1.473 | 0.034 | -0.004 | -0.002 |
| O13 | -2.496 | 1.964 | -1.653 | 0.029 | 0.006 | -0.014 |
| H14 | 2.816 | -0.147 | -2.693 | -0.006 | 0.005 | 0.002 |
| H15 | 1.206 | -0.849 | -2.840 | -0.010 | -0.015 | -0.005 |
| H16 | 1.389 | 0.877 | -2.514 | -0.007 | 0.017 | -0.003 |
| H17 | 1.292 | -1.748 | 1.995 | -0.009 | -0.020 | 0.003 |
| H18 | 2.846 | -0.921 | 2.114 | -0.011 | -0.003 | -0.002 |
| H19 | -1.875 | 2.049 | 1.080 | -0.079 | -0.002 | 0.015 |
| H20 | -2.978 | 0.558 | 0.749 | 2.466 | 1.062 | -0.035 |
| H21 | -1.082 | -1.205 | -0.903 | -0.010 | 0.008 | -0.011 |
| H22 | -2.786 | -0.758 | -1.267 | -0.002 | 0.008 | 0.005 |
| H23 | -1.541 | -0.640 | -2.538 | 0.004 | 0.001 | -0.004 |